Calculated positions (nm) and forces (kJ/mol/nm, ±9), distorted molecules. Atoms in the order of the SMILES, hydrogens last

# CC(C)c1ccc(C=O)cc1

Energy above the relaxed shape: 841.8 kJ/mol

atom x y z Fx Fy Fz
C1 -0.0096 -0.0127 -0.2773 -7747 -4475 644
C2 -0.0124 -0.0996 -0.1296 -2973 -2758 -1820
C3 0.0886 -0.2132 -0.1345 1227 10876 -8174
C4 -0.0080 -0.0148 0.0068 -3245 -5013 -7328
C5 0.0985 0.0592 0.0076 -9773 3750 13609
C6 0.0846 0.1531 0.1377 4043 -2447 -6384
C7 -0.0220 0.1462 0.2119 -4038 -5220 -3110
C8 -0.0220 0.2213 0.3199 1287 3329 9252
O9 -0.1026 0.2131 0.4145 442 553 -1529
C10 -0.1325 0.0405 0.1935 -2338 666 -2597
C11 -0.1373 -0.0333 0.0644 3195 3921 6188
H12 -0.0007 -0.0777 -0.3729 -453 551 1813
H13 -0.1112 0.0510 -0.2851 2720 -1047 214
H14 0.0748 0.0286 -0.2674 5890 4225 367
H15 -0.1159 -0.1710 -0.1302 2065 2287 -29
H16 0.1116 -0.2586 -0.0634 2191 -6780 11375
H17 0.1952 -0.1614 -0.1515 -1616 -621 70
H18 0.0877 -0.2737 -0.2128 -861 -2420 -3476
H19 0.1699 0.0675 -0.0423 10244 715 -7649
H20 0.1731 0.2133 0.1491 -318 592 685
H21 0.0839 0.2725 0.3530 -2116 -416 -1304
H22 -0.2328 0.0492 0.2546 2458 -150 -750
H23 -0.2084 -0.1057 0.0325 -281 -118 -65

# OB(O)/C=C/C[SiH3]

Energy above the relaxed shape: 183.9 kJ/mol

atom x y z Fx Fy Fz
O1 0.1976 -0.1308 -0.1627 2491 913 -481
B2 0.1985 0.0034 -0.1163 658 -2330 -1038
O3 0.3171 0.0724 -0.1309 -615 -2659 -782
C4 0.0676 0.0552 -0.0550 8774 5480 -944
C5 -0.0385 -0.0013 -0.0476 -8975 -8043 133
C6 -0.1646 0.0386 0.0190 -152 -4040 187
Si7 -0.1877 -0.0504 0.1930 -1424 6410 -253
H8 0.2899 -0.1557 -0.2008 -2459 746 1038
H9 0.3102 0.1563 -0.0963 -35 2708 1023
H10 0.0671 0.1576 -0.0252 227 892 554
H11 -0.0462 -0.1107 -0.0860 283 1597 515
H12 -0.1713 0.1373 0.0254 -195 4255 775
H13 -0.2499 0.0095 -0.0425 -47 -276 28
H14 -0.0876 0.0040 0.2862 179 -280 29
H15 -0.3262 0.0111 0.2446 1279 -943 -431
H16 -0.1876 -0.1797 0.1775 9 -4428 -356

# CC[C@H](Cc1ccc(N)cc1)C(=O)O

Energy above the relaxed shape: 810.2 kJ/mol

atom x y z Fx Fy Fz
C1 -0.0999 -0.2967 0.2659 -1463 -1744 5
C2 -0.1174 -0.2480 0.1299 -4766 -1357 -1043
C3 -0.0715 -0.1157 0.0919 7382 -13708 -12682
C4 -0.0843 -0.0876 -0.0589 -6010 281 526
C5 -0.0375 0.0475 -0.1005 325 -2189 396
C6 -0.0997 0.1681 -0.0751 1891 676 -948
C7 -0.0386 0.2866 -0.1092 -7404 1252 3289
C8 0.0725 0.2921 -0.1746 8298 1074 -2512
N9 0.1424 0.4179 -0.1768 314 1299 -4606
C10 0.1601 0.1910 -0.2121 -10673 -5131 5047
C11 0.0837 0.0404 -0.1526 5772 4852 -4355
C12 0.0912 -0.1349 0.0956 -7632 8033 7211
O13 0.1574 -0.2041 0.0432 6664 -7475 -5992
O14 0.1356 -0.0488 0.1964 -2359 306 -524
H15 -0.1505 -0.3916 0.2922 131 484 -593
H16 -0.1347 -0.2267 0.3302 -1097 2048 2229
H17 -0.0020 -0.3093 0.2880 3175 -496 704
H18 -0.1023 -0.3298 0.0651 1651 -463 -1369
H19 -0.2281 -0.2514 0.1054 353 573 715
H20 -0.0808 -0.0501 0.1429 -2988 13735 10741
H21 -0.2069 -0.0862 -0.0774 2506 -136 282
H22 -0.0538 -0.1712 -0.1216 500 229 236
H23 -0.1861 0.1684 -0.0229 -2675 69 1385
H24 -0.1030 0.3860 -0.0789 2001 -2285 -841
H25 0.2118 0.4052 -0.2738 -2356 1042 3453
H26 0.0672 0.4873 -0.2071 1526 -527 387
H27 0.2504 0.1851 -0.2428 5633 158 -2097
H28 0.1523 -0.0391 -0.1847 -1042 -225 703
H29 0.2251 -0.0656 0.2112 2342 -376 255

# Fc1ccc(/C=N\CCCl)cc1

Energy above the relaxed shape: 374.2 kJ/mol

atom x y z Fx Fy Fz
F1 0.1623 0.4057 0.1384 -1554 -2326 -1610
C2 0.0895 0.2952 0.0772 977 2092 982
C3 0.0589 0.1861 0.1581 1053 2307 -786
C4 -0.0040 0.0877 0.0912 -838 -5953 4940
C5 -0.0524 0.0762 -0.0381 -130 630 2684
C6 -0.1338 -0.0226 -0.0937 3825 -8713 2794
N7 -0.1143 -0.1627 -0.0856 -1078 3144 854
C8 -0.0192 -0.2322 0.0166 -935 5748 -370
C9 0.0308 -0.3517 -0.0418 -4252 -4366 -2755
Cl10 0.1356 -0.4255 0.0715 1196 -798 393
C11 -0.0401 0.1906 -0.1018 3697 4271 622
C12 0.0454 0.2988 -0.0525 -1526 -2061 908
H13 0.0874 0.1944 0.2619 -168 -698 1
H14 -0.0187 -0.0053 0.1711 -29 2012 -2367
H15 -0.2035 -0.0037 -0.1602 -3039 1271 -3122
H16 0.0647 -0.1593 0.0214 -155 -423 684
H17 -0.0689 -0.2387 0.1184 557 -217 -1350
H18 0.0624 -0.3475 -0.1514 179 221 1780
H19 -0.0774 -0.4275 -0.0525 3081 1775 221
H20 -0.0572 0.1987 -0.2003 -1316 343 -3261
H21 0.0594 0.3802 -0.1131 456 1742 -1242

# C#CCNC(=O)Cc1ccncc1

Energy above the relaxed shape: 950.1 kJ/mol

atom x y z Fx Fy Fz
C1 -0.2498 0.3145 0.0805 2413 -3022 -5001
C2 -0.2056 0.2572 -0.0252 -3451 2357 5951
C3 -0.1642 0.1765 -0.1385 -2676 2895 3046
N4 -0.0982 0.0673 -0.0945 2461 1983 6865
C5 -0.0933 -0.0227 -0.1797 3701 -7613 -4521
O6 -0.1269 -0.0306 -0.3028 320 731 4158
C7 0.0214 -0.1568 -0.1206 -13 3213 -5151
C8 0.1035 -0.1372 0.0011 -2654 -562 -9262
C9 0.0350 -0.1601 0.1028 -5403 -2809 15539
C10 0.0911 -0.1336 0.2399 1048 2390 -788
N11 0.2165 -0.0653 0.2624 1184 -601 -2357
C12 0.2922 -0.0310 0.1522 -8857 -3343 -2172
C13 0.2064 -0.0646 -0.0062 7729 3563 6467
H14 -0.2651 0.3380 0.1816 -252 530 469
H15 -0.1187 0.2531 -0.1819 3326 2222 -3135
H16 -0.2415 0.1491 -0.1993 -2170 -612 -1421
H17 -0.0494 0.0747 0.0219 -1757 -914 -4800
H18 0.0727 -0.1517 -0.2241 -25 -175 1807
H19 -0.0396 -0.2380 -0.1315 -1451 -2246 494
H20 -0.0719 -0.2103 0.1357 2496 1020 -2291
H21 0.0388 -0.1389 0.3438 504 -376 -2341
H22 0.3857 -0.0203 0.1135 2959 1005 846
H23 0.2766 -0.0264 -0.0703 566 362 -2401

# COC(=O)C(C)=S

Energy above the relaxed shape: 370.3 kJ/mol

atom x y z Fx Fy Fz
C1 -0.2029 -0.1421 0.0694 3028 5388 -13291
O2 -0.0681 -0.0762 0.0806 -3795 -4009 5327
C3 -0.0072 -0.0257 -0.0151 1917 -110 3603
O4 -0.0536 0.0046 -0.1135 -3054 1626 -8044
C5 0.1202 0.0185 0.0327 -83 6370 -6332
C6 0.1635 0.1572 -0.0602 -3790 -2714 -2721
S7 0.2166 -0.0246 0.1362 4109 -2711 5063
H8 -0.1850 -0.2265 -0.0138 -663 1818 1635
H9 -0.2200 -0.1840 0.1476 -2174 -3997 9189
H10 -0.2754 -0.0593 0.0204 1350 -2150 1580
H11 0.0793 0.2385 -0.0583 1825 -1327 346
H12 0.1567 0.1165 -0.1796 340 1082 3162
H13 0.2630 0.1804 -0.0369 991 735 481

# C=C(C)c1cccc(/C=C/C)c1

Energy above the relaxed shape: 16.1 kJ/mol

atom x y z Fx Fy Fz
C1 -0.1992 0.1692 0.2212 3 -8 -24
C2 -0.2202 0.1517 0.0901 4 11 12
C3 -0.3513 0.1901 0.0275 -15 35 20
C4 -0.1155 0.0963 0.0012 38 -25 -13
C5 -0.1123 0.1289 -0.1345 -42 58 -97
C6 -0.0120 0.0784 -0.2169 68 622 -2399
C7 0.0851 -0.0063 -0.1663 7 20 -75
C8 0.0829 -0.0430 -0.0311 -1 15 -4
C9 0.1813 -0.1343 0.0284 -3 0 -29
C10 0.2693 -0.2104 -0.0376 -1 -3 -1
C11 0.3676 -0.3011 0.0289 14 26 -4
C12 -0.0174 0.0094 0.0503 -23 16 0
H13 -0.1041 0.1470 0.2674 -1 1 1
H14 -0.2772 0.2085 0.2847 -4 1 9
H15 -0.3917 0.1084 -0.0321 -6 -14 -11
H16 -0.4237 0.2169 0.1042 16 -4 -12
H17 -0.3395 0.2760 -0.0387 -3 -14 4
H18 -0.1867 0.1953 -0.1762 8 -16 11
H19 -0.0096 0.1089 -0.3318 -57 -688 2593
H20 0.1629 -0.0435 -0.2313 9 -7 -9
H21 0.1798 -0.1399 0.1368 -1 -4 18
H22 0.2709 -0.2084 -0.1460 1 3 -3
H23 0.4698 -0.2738 0.0023 -3 -4 2
H24 0.3532 -0.4045 -0.0026 -6 -14 -6
H25 0.3583 -0.2965 0.1372 -6 -4 11
H26 -0.0207 -0.0205 0.1542 4 -3 6

# O=C(C[SiH3])C(=O)CBr

Energy above the relaxed shape: 15.7 kJ/mol

atom x y z Fx Fy Fz
O1 0.1813 -0.0294 -0.0721 -24 -20 4
C2 0.0680 -0.0539 -0.0369 33 16 9
C3 -0.0477 -0.0733 -0.1281 21 57 -24
Si4 -0.1477 0.0864 -0.1455 1050 1250 -724
C5 0.0395 -0.0671 0.1139 -23 -24 1
O6 -0.0567 -0.1284 0.1538 29 19 -15
C7 0.1394 -0.0020 0.2054 2 14 5
Br8 0.1056 0.1891 0.1941 1 -7 2
H9 -0.1148 -0.1490 -0.0877 -15 4 6
H10 -0.0112 -0.1024 -0.2264 -5 -8 -4
H11 -0.2637 0.0586 -0.2318 18 25 -23
H12 -0.0545 0.2008 -0.2122 -1104 -1350 790
H13 -0.1933 0.1305 -0.0125 23 26 -25
H14 0.1231 -0.0324 0.3080 -5 -4 -3
H15 0.2413 -0.0172 0.1720 1 4 2